# Geometry (computed, isolated molecules, Å, at the energy minimum)

18
C6H9ClO2
H 1.4201 0.8006 -0.9834
C -0.5454 0.6198 -1.8187
O 0.4512 1.1879 1.6291
H -0.4851 1.5927 -2.3005
H -1.5781 0.4762 -1.5053
C 1.0186 -0.1298 1.5191
Cl -0.7721 -2.8003 1.4097
C 0.4055 0.5776 -0.6378
C -0.8853 -1.3386 0.3895
C 0.4792 -0.6990 0.2092
H 1.1633 -1.4340 -0.2116
H 2.1049 -0.0410 1.4986
O -0.4022 2.7144 0.2299
H -0.2927 -0.1480 -2.5483
H 0.7162 -0.6935 2.3961
H -1.3033 -1.6594 -0.5588
C 0.0905 1.6389 0.4033
H -1.5852 -0.6644 0.8797

Structure: C[C@H]1C(=O)OC[C@H]1CCl

28
C16H10N2
N 2.2642 5.8002 -3.7780
N -2.2875 -5.6895 3.9290
C 1.3023 3.7553 -2.5093
C -0.3266 0.4215 -0.4104
C -1.6067 -1.9554 0.9460
H 2.3373 1.0130 -0.8247
H 1.4100 -0.3745 0.4571
C 2.1672 2.8208 -1.9311
C -1.3091 -3.7210 2.5566
C 1.8346 4.8860 -3.2111
C 0.2691 1.5463 -1.1312
H -1.4046 0.3473 -0.4945
H -0.7431 4.3036 -2.8578
H -2.2528 -1.4233 0.2630
C 0.5466 -2.3196 1.9522
C -0.2608 -1.5868 1.0757
H -1.6513 2.3537 -1.6455
C -2.1287 -3.0069 1.6767
C -0.5807 2.4855 -1.7251
H 0.6665 -3.9307 3.3681
C -1.8503 -4.8099 3.3152
C -0.0774 3.5827 -2.4067
C 0.0348 -3.3752 2.6907
H 1.5893 -2.0518 2.0584
H -3.1670 -3.2853 1.5708
C 1.6530 1.7305 -1.2536
C 0.3368 -0.4718 0.3415
H 3.2350 2.9554 -2.0218

Structure: N#Cc1ccc(/C=C/c2ccc(C#N)cc2)cc1

28
C16H10N2
C -2.9991 2.8215 2.4646
H -3.8684 2.6742 -0.0494
H 1.3418 -0.0914 -3.1190
C 2.2254 -3.8845 1.7296
C 2.4892 -1.4016 -1.0224
C 2.8455 -2.3503 -0.0763
C -0.0432 1.0468 -2.0757
H 0.8287 1.2281 0.5043
H 3.2473 -0.9815 -1.6696
C -2.1118 1.9182 -1.0290
C 0.5340 -2.4969 0.6226
C -0.2020 1.5292 0.3832
C -0.9214 1.9671 1.4828
C 0.8272 0.0294 -2.1727
N 2.5182 -4.6805 2.5184
N -3.6065 3.1846 3.3815
C 1.8659 -2.8984 0.7527
H -2.5702 1.9085 -2.0087
C -2.8448 2.3497 0.0659
H -0.4616 2.0057 2.4595
H -0.8413 -1.2421 -0.4263
H -0.2216 -2.9399 1.2549
C -2.2498 2.3711 1.3280
H -0.2191 1.6330 -2.9703
C 1.1654 -0.9695 -1.1454
C 0.1914 -1.5419 -0.3202
H 3.8717 -2.6725 0.0218
C -0.7908 1.4839 -0.8849

Structure: N#Cc1ccc(/C=C\c2ccc(C#N)cc2)cc1

23
C10H8ClFO3
C -1.9612 -2.1961 0.6807
O -2.9891 -2.7500 0.4489
C 0.2094 -1.9103 -0.2793
H -1.2032 3.1143 -1.2752
C 0.8008 0.3770 -0.9711
H 0.3566 -1.2579 -2.2920
O -1.1567 -1.8036 -0.3733
C -0.3771 2.4898 -0.9708
C 0.8705 -1.0836 -1.3482
C 0.6126 3.0079 -0.1559
C -1.5252 -1.8240 2.0792
C 1.7810 0.9329 -0.1521
H 2.4463 2.7033 0.8967
O 0.7580 -2.5836 0.5436
Cl -0.8904 -0.1696 2.1704
H -2.3980 -1.8960 2.7166
H -1.0455 0.7375 -2.0020
C 1.6956 2.2564 0.2623
C -0.2747 1.1643 -1.3749
H -0.7449 -2.5005 2.4108
H 2.6136 0.3246 0.1750
H 1.9006 -1.4197 -1.4290
F 0.5212 4.2870 0.2397

Structure: O=C(CCl)OC(=O)Cc1ccc(F)cc1